## Isomers (calculated, gas phase, 298.15 K)

### C8H10N2O3S (±0.03 eV)

isomer                                   relative enthalpy (eV)
O=S(=O)(c1cccnn1)[C@@H]1CCOC1            2.447
N#CN1CC[C@@H]2O[C@@H](C(=O)O)SC[C@@H]21  0.851
CC(=O)Nc1ccnc(S(C)(=O)=O)c1              0.200
CC(=O)Nc1cccnc1S(C)(=O)=O                0.174
CC(=O)Nc1ccncc1S(C)(=O)=O                0.126
CC(=O)Nc1ccc(S(C)(=O)=O)cn1              0.000

### C13H18N10 (±0.014 eV)

isomer                                            relative enthalpy (eV)
CN(c1cnnnc1)[C@@H]1CN[C@H]2[C@H]1NCN2Cc1ncncn1    0.773
CN(c1cnnnc1)[C@@H]1CN[C@@H]2[C@@H]1NCN2Cc1ncncn1  0.758
CN(c1cnnnc1)[C@@H]1CN[C@H]2[C@@H]1NCN2Cc1ncncn1   0.033
CN(c1cnnnc1)[C@@H]1CN[C@@H]2[C@H]1NCN2Cc1ncncn1   0.000

### C4H6FNO3 (±0.008 eV)

isomer                            relative enthalpy (eV)
O=[N+]([O-])[C@@H]1CO[C@H](F)C1   0.040
O=[N+]([O-])[C@@H]1CO[C@@H](F)C1  0.000

### C10H12ClNO3S (±0.03 eV)

isomer                                        relative enthalpy (eV)
C[S@@](=O)[C@@H](Cl)CCc1ccc([N+](=O)[O-])cc1  3.483
C[S@@](=O)CC[C@H](Cl)c1ccc([N+](=O)[O-])cc1   3.434
CS(=O)(=O)CNC(=O)Cc1ccc(Cl)cc1                0.000

### C4H8O3S (±0.008 eV)

isomer             relative enthalpy (eV)
CS(=O)(=O)/C=C\CO  0.030
CS(=O)(=O)/C=C/CO  0.000

### C6H10O3S (±0.009 eV)

isomer              relative enthalpy (eV)
CS/C=C(/O)CCC(=O)O  0.089
CS/C=C(\O)CCC(=O)O  0.000

### C14H18F2N4O2S2 (±0.015 eV)

isomer                                                  relative enthalpy (eV)
C[C@@H](c1ccsc1)n1cc(C(F)(F)S(=O)(=O)[C@@H]2CCCCN2)nn1  0.110
C[C@@H](c1ccsc1)n1cc(C(F)(F)S(=O)(=O)[C@H]2CCCCN2)nn1   0.000

### C5H12N2O2 (±0.008 eV)

isomer                   relative enthalpy (eV)
NN[C@@H]1CO[C@@H](CO)C1  0.040
NN[C@@H]1CO[C@H](CO)C1   0.000